## Effects of one substituent (calculated, isolated molecules, 298.15 K, ±0.02 eV)

### Bond dissociation enthalpy

substituent: molecule, product, bond dissociation enthalpy (eV)
methylthio: CSc1cccnc1S(C)(=O)=O, CSc1[c]ccnc1S(C)(=O)=O + [H], 4.889
methylsulfonyl: CS(=O)(=O)c1cccnc1S(C)(=O)=O, CS(=O)(=O)c1[c]ccnc1S(C)(=O)=O + [H], 4.957
dimethylamino: CN(C)c1cccnc1S(C)(=O)=O, CN(C)c1[c]ccnc1S(C)(=O)=O + [H], 4.837
methyl: Cc1cccnc1S(C)(=O)=O, Cc1[c]ccnc1S(C)(=O)=O + [H], 4.880
formyl: CS(=O)(=O)c1ncccc1C=O, CS(=O)(=O)c1ncc[c]c1C=O + [H], 4.987

substituent: molecule, product, bond dissociation enthalpy (eV)
trifluoromethyl: C#Cc1cccc(C(=O)CC(F)(F)F)c1, C#Cc1cccc(C(=O)[CH]C(F)(F)F)c1 + [H], 4.269
cyano: C#Cc1cccc(C(=O)CC#N)c1, C#Cc1cccc(C(=O)[CH]C#N)c1 + [H], 3.921
ethynyl: C#CCC(=O)c1cccc(C#C)c1, C#C[CH]C(=O)c1cccc(C#C)c1 + [H], 3.701
tert-butyl: C#Cc1cccc(C(=O)CC(C)(C)C)c1, C#Cc1cccc(C(=O)[CH]C(C)(C)C)c1 + [H], 4.002
acetoxy: C#Cc1cccc(C(=O)COC(C)=O)c1, C#Cc1cccc(C(=O)[CH]OC(C)=O)c1 + [H], 3.918

### Deprotonation enthalpy

substituent: molecule, product, deprotonation enthalpy (eV)
amino: NCC(=O)Nc1cccc(Cl)c1, N[CH-]C(=O)Nc1cccc(Cl)c1, 15.792
carboxy: O=C(O)CC(=O)Nc1cccc(Cl)c1, O=C(O)[CH-]C(=O)Nc1cccc(Cl)c1, 14.337
acetamido: CC(=O)NCC(=O)Nc1cccc(Cl)c1, CC(=O)N[CH-]C(=O)Nc1cccc(Cl)c1, 15.338
ethynyl: C#CCC(=O)Nc1cccc(Cl)c1, C#C[CH-]C(=O)Nc1cccc(Cl)c1, 14.939
acetoxy: CC(=O)OCC(=O)Nc1cccc(Cl)c1, CC(=O)O[CH-]C(=O)Nc1cccc(Cl)c1, 15.539